## Conformers of C(=N\[C@H]1CC[C@H]2CCCN[C@@H]2SC1)/[C@H]1CCCCO1, computed (gas phase, atoms numbered as in the SMILES, hydrogens last, machine-learned potential, ±0.1 kcal/mol)

| conformer | shape | relative energy (kcal/mol) |
| --- | --- | --- |
| 1 | C1-N2-C3-C4 110°; N2-C1-C14-C15 21°; C5 on C6 equatorial; S12 on C11 equatorial; C1 on C14 equatorial | 0.00 |
| 2 | C1-N2-C3-C4 105°; N2-C1-C14-C15 17°; C5 on C6 equatorial; S12 on C11 equatorial; C1 on C14 equatorial | 0.06 |
| 3 | C1-N2-C3-C4 113°; N2-C1-C14-C15 -117°; C5 on C6 equatorial; S12 on C11 equatorial; C1 on C14 equatorial | 2.99 |